A distorted molecule, calculated positions (Å) and forces (eV/Å, ±0.009). Atoms in the order of the SMILES, hydrogens last

FC[C@H]1CC[C@@H]1[SiH3]:

Energy above the relaxed shape: 0.243 eV

Positions:
F1 -1.765 -0.673 1.862
C2 -1.978 -0.659 0.459
C3 -0.806 0.114 -0.162
C4 -0.568 1.562 0.317
C5 0.948 1.315 0.181
C6 0.668 -0.216 0.214
Si7 1.647 -1.345 -0.899
H8 -2.884 -0.283 0.244
H9 -1.860 -1.736 0.165
H10 -0.951 0.083 -1.246
H11 -0.857 1.665 1.362
H12 -1.009 2.367 -0.267
H13 1.599 1.715 0.955
H14 1.318 1.635 -0.794
H15 0.691 -0.566 1.248
H16 1.084 -2.713 -0.891
H17 3.063 -1.414 -0.485
H18 1.581 -0.822 -2.282

Forces:
F1 -0.577 0.205 -0.545
C2 5.304 -2.485 1.077
C3 -0.994 0.122 -0.006
C4 0.034 -0.002 -0.059
C5 -0.009 -0.004 -0.023
C6 -0.151 -0.143 0.110
Si7 -0.026 -0.011 -0.009
H8 -3.155 1.358 -0.594
H9 -0.526 0.896 0.065
H10 0.080 0.057 -0.040
H11 0.008 -0.009 -0.006
H12 0.001 0.021 -0.002
H13 -0.003 -0.014 0.000
H14 -0.004 -0.008 0.013
H15 0.013 0.003 0.008
H16 0.002 0.006 -0.002
H17 0.003 0.004 0.004
H18 0.002 0.002 0.007